# Conformers (calculated, isolated molecules, atoms numbered as in the SMILES, hydrogens last, from a machine-learned potential, ±0.004 eV)

## CC(F)(F)[C@H]1C[C@H](Br)[C@H]2C[C@@H](NO)[C@]2(S)[C@H]1Br

conformer: shape, ΔE (eV)
1: C1-C2-C5-C6 177°; C10-C11-N12-O13 166°; C11-N12-O13-H30 128°; C11-C14-S15-H31 -77°, 0.000
2: C1-C2-C5-C6 -53°; C10-C11-N12-O13 -167°; C11-N12-O13-H30 -104°; C11-C14-S15-H31 -23°, 0.039
3: C1-C2-C5-C6 65°; C10-C11-N12-O13 167°; C11-N12-O13-H30 127°; C11-C14-S15-H31 -80°, 0.049
4: C1-C2-C5-C6 -169°; C10-C11-N12-O13 -167°; C11-N12-O13-H30 -109°; C11-C14-S15-H31 159°; C2 on C5 axial; Br8 on C7 equatorial; C10 on C9 equatorial; C11 on C14 equatorial; S15 on C14 axial; Br17 on C16 equatorial, 0.089

## CC(F)(F)[C@H]1C[C@H](Br)[C@@H]2C[C@@H](NO)[C@@]2(S)[C@H]1Br

1: C1-C2-C5-C6 -51°; C10-C11-N12-O13 -177°; C11-N12-O13-H30 -113°; C11-C14-S15-H31 -141°; C2 on C5 equatorial; Br8 on C7 axial; C10 on C9 equatorial; C11 on C14 equatorial; S15 on C14 axial; Br17 on C16 axial, 0.000
2: C1-C2-C5-C6 -172°; C10-C11-N12-O13 -84°; C11-N12-O13-H30 127°; C11-C14-S15-H31 62°; C2 on C5 equatorial; Br8 on C7 axial; C10 on C9 equatorial; C11 on C14 equatorial; S15 on C14 axial; Br17 on C16 axial, 0.008
3: C1-C2-C5-C6 -53°; C10-C11-N12-O13 173°; C11-N12-O13-H30 122°; C11-C14-S15-H31 63°; C2 on C5 equatorial; Br8 on C7 axial; C10 on C9 equatorial; C11 on C14 equatorial; S15 on C14 axial; Br17 on C16 axial, 0.020
4: C1-C2-C5-C6 76°; C10-C11-N12-O13 174°; C11-N12-O13-H30 122°; C11-C14-S15-H31 64°; C2 on C5 equatorial; Br8 on C7 axial; C10 on C9 equatorial; C11 on C14 equatorial; S15 on C14 axial; Br17 on C16 axial, 0.024
5: C1-C2-C5-C6 -172°; C10-C11-N12-O13 -61°; C11-N12-O13-H30 -124°; C11-C14-S15-H31 62°; C2 on C5 equatorial; Br8 on C7 axial; C10 on C9 equatorial; C11 on C14 equatorial; S15 on C14 axial; Br17 on C16 axial, 0.051

## CC(F)(F)C1CCCC1

1: C1-C2-C5-C6 -178°, 0.000
2: C1-C2-C5-C6 -60°, 0.026